Distorted molecules: computed positions (Å), relaxed positions (Å), forces (meV/Å, ±9) and work on the way back, half of force times distance (meV); atoms in the order of the SMILES, hydrogens last

## C#C[SiH3]

Positions:
C1 -1.983 -0.388 0.463
C2 -0.692 -0.210 -0.029
Si3 1.187 0.406 -0.142
H4 -2.775 -0.649 0.453
H5 1.491 0.688 0.968
H6 1.639 -0.887 -0.790
H7 1.064 1.413 -1.152

Relaxed positions:
C1 -1.869 -0.473 0.368
C2 -0.715 -0.182 0.141
Si3 1.020 0.258 -0.201
H4 -2.881 -0.729 0.568
H5 1.679 0.648 1.055
H6 1.710 -0.905 -0.782
H7 1.056 1.382 -1.151

Forces:
C1 26686 6904 -3645
C2 -7392 -323 3802
Si3 -5816 -5016 -9950
H4 -17674 -5750 17
H5 3187 2561 9582
H6 595 794 528
H7 413 830 -335

Work:
C1 1401
C2 404
Si3 1150
H4 1168
H5 665
H6 16
H7 -15

Sum of the work: 4789 meV. Energy above the relaxed shape: 4560 meV

## C=CC[C@H](O)[C@@H](O)Cc1cccs1

Positions:
C1 -2.863 0.639 2.629
C2 -2.014 -0.006 1.830
C3 -1.573 0.633 0.532
C4 0.002 0.963 0.571
O5 0.062 1.945 1.709
C6 0.553 1.624 -0.684
O7 1.819 1.942 -0.487
C8 0.559 0.606 -1.785
C9 1.184 -0.740 -1.478
C10 0.544 -1.886 -1.647
C11 1.373 -3.082 -1.207
C12 2.577 -2.627 -0.888
S13 2.753 -0.934 -1.051
H14 -3.182 1.701 2.431
H15 -3.058 0.227 3.619
H16 -1.646 -0.972 2.032
H17 -1.618 -0.065 -0.273
H18 -2.135 1.497 0.239
H19 0.490 0.077 0.871
H20 -0.309 1.751 2.359
H21 -0.075 2.429 -0.917
H22 1.790 2.380 0.410
H23 -0.429 0.409 -2.163
H24 1.113 1.110 -2.611
H25 -0.508 -2.083 -1.902
H26 1.087 -4.066 -1.335
H27 3.394 -3.232 -0.685

Relaxed positions:
C1 -2.800 0.695 2.660
C2 -2.026 0.022 1.806
C3 -1.527 0.574 0.508
C4 -0.056 0.963 0.622
O5 0.123 1.985 1.600
C6 0.506 1.554 -0.659
O7 1.841 1.978 -0.449
C8 0.530 0.586 -1.835
C9 1.142 -0.747 -1.537
C10 0.531 -1.970 -1.626
C11 1.384 -3.053 -1.279
C12 2.635 -2.630 -0.936
S13 2.775 -0.924 -1.021
H14 -3.155 1.690 2.426
H15 -3.108 0.263 3.601
H16 -1.688 -0.974 2.071
H17 -1.634 -0.175 -0.278
H18 -2.103 1.458 0.227
H19 0.539 0.085 0.893
H20 -0.300 1.695 2.413
H21 -0.118 2.416 -0.930
H22 1.860 2.404 0.414
H23 -0.486 0.419 -2.193
H24 1.073 1.087 -2.638
H25 -0.497 -2.084 -1.941
H26 1.084 -4.089 -1.288
H27 3.477 -3.227 -0.630

Forces:
C1 308 905 925
C2 -624 1971 -1487
C3 2374 -840 -154
C4 -4177 1992 2630
O5 10783 5074 -17983
C6 -2412 -3364 913
O7 3353 2471 2555
C8 547 10 -1528
C9 -1894 2475 -1126
C10 -994 -4677 1087
C11 -1946 3932 -1558
C12 671 461 -81
S13 2502 -144 1154
H14 234 -1403 86
H15 -384 131 -311
H16 361 -979 406
H17 -547 -790 -621
H18 -240 576 202
H19 996 -898 87
H20 -9457 -5611 15839
H21 -981 1432 -546
H22 749 -469 -1298
H23 -446 -3 -99
H24 -270 -452 346
H25 541 700 -44
H26 -542 -1755 55
H27 1495 -748 549

Work:
C1 49
C2 49
C3 81
C4 188
O5 1410
C6 186
O7 130
C8 30
C9 64
C10 214
C11 102
C12 21
S13 44
H14 11
H15 15
H16 1
H17 49
H18 -16
H19 22
H20 542
H21 15
H22 18
H23 14
H24 6
H25 3
H26 22
H27 75

Sum of the work: 3348 meV. Energy above the relaxed shape: 2993 meV

## CC(=O)N[C@H]1CC[C@H]1C(F)(F)F

Positions:
C1 1.286 2.800 -1.124
C2 0.296 2.104 -0.287
O3 -0.175 2.564 0.808
N4 -0.100 0.871 -0.696
C5 -0.854 -0.022 0.130
C6 -1.605 -1.195 -0.573
C7 -1.235 -2.034 0.697
C8 -0.185 -0.973 1.155
C9 1.177 -1.317 0.768
F10 1.613 -2.386 1.505
F11 2.022 -0.345 0.999
F12 1.369 -1.698 -0.496
H13 2.235 2.614 -0.707
H14 1.247 2.518 -2.166
H15 1.077 3.895 -1.053
H16 0.399 0.412 -1.459
H17 -1.619 0.633 0.678
H18 -1.042 -1.585 -1.425
H19 -2.646 -1.063 -0.781
H20 -2.068 -2.058 1.408
H21 -0.862 -3.038 0.544
H22 -0.239 -0.646 2.145

Relaxed positions:
C1 1.273 2.813 -1.126
C2 0.262 2.098 -0.268
O3 -0.184 2.575 0.759
N4 -0.117 0.863 -0.716
C5 -0.901 -0.002 0.113
C6 -1.595 -1.204 -0.547
C7 -1.254 -2.042 0.708
C8 -0.220 -0.972 1.127
C9 1.193 -1.344 0.789
F10 1.620 -2.375 1.526
F11 2.039 -0.330 0.996
F12 1.335 -1.710 -0.502
H13 2.266 2.613 -0.725
H14 1.244 2.485 -2.164
H15 1.090 3.880 -1.069
H16 0.412 0.450 -1.465
H17 -1.603 0.621 0.661
H18 -1.048 -1.555 -1.418
H19 -2.643 -1.080 -0.806
H20 -2.076 -2.087 1.417
H21 -0.870 -3.046 0.543
H22 -0.221 -0.649 2.165

Forces:
C1 -1079 1913 -438
C2 -2159 282 3636
O3 1481 -869 -3014
N4 621 -826 -850
C5 -2244 1544 332
C6 1739 -229 1085
C7 -441 190 349
C8 -1715 -362 -2504
C9 1339 -1872 1004
F10 -168 307 -63
F11 728 1061 190
F12 -520 112 -626
H13 1272 -192 334
H14 74 -237 -161
H15 276 -893 -25
H16 -185 544 340
H17 1170 -974 -619
H18 -260 204 -50
H19 -425 125 -239
H20 225 -88 -142
H21 24 -117 -35
H22 245 377 1495

Work:
C1 20
C2 70
O3 62
N4 7
C5 65
C6 24
C7 5
C8 65
C9 47
F10 0
F11 14
F12 10
H13 17
H14 4
H15 9
H16 8
H17 20
H18 4
H19 1
H20 0
H21 0
H22 17

Sum of the work: 469 meV. Energy above the relaxed shape: 476 meV

## C#C/C=C\[C@H]1C[C@@H]1C(C)C

Positions:
C1 3.927 1.177 0.956
C2 3.510 0.334 0.197
C3 3.038 -0.671 -0.696
C4 1.771 -0.736 -1.139
C5 0.700 0.194 -0.777
C6 -0.400 0.474 -1.783
C7 -0.698 -0.337 -0.566
C8 -1.543 0.237 0.542
C9 -3.024 0.035 0.246
C10 -1.160 -0.376 1.884
H11 4.294 1.917 1.622
H12 3.756 -1.412 -1.019
H13 1.510 -1.542 -1.816
H14 0.992 1.018 -0.140
H15 -0.332 -0.025 -2.739
H16 -0.783 1.484 -1.819
H17 -0.817 -1.405 -0.720
H18 -1.342 1.313 0.582
H19 -3.644 0.475 1.027
H20 -3.259 -1.030 0.194
H21 -3.355 0.577 -0.897
H22 -0.106 -0.207 2.106
H23 -1.755 0.048 2.693
H24 -1.334 -1.454 1.872

Relaxed positions:
C1 3.927 1.177 0.956
C2 3.510 0.334 0.197
C3 3.038 -0.671 -0.696
C4 1.771 -0.736 -1.139
C5 0.700 0.194 -0.777
C6 -0.400 0.474 -1.783
C7 -0.698 -0.337 -0.566
C8 -1.543 0.237 0.542
C9 -3.024 0.035 0.246
C10 -1.160 -0.376 1.884
H11 4.294 1.917 1.622
H12 3.756 -1.412 -1.019
H13 1.510 -1.542 -1.816
H14 0.992 1.018 -0.140
H15 -0.332 -0.025 -2.739
H16 -0.783 1.484 -1.819
H17 -0.817 -1.405 -0.720
H18 -1.342 1.313 0.582
H19 -3.644 0.475 1.027
H20 -3.259 -1.030 0.194
H21 -3.300 0.487 -0.706
H22 -0.106 -0.207 2.106
H23 -1.755 0.048 2.693
H24 -1.334 -1.454 1.872

Forces:
C1 -23 -45 -38
C2 24 51 47
C3 -41 -9 -22
C4 51 2 21
C5 13 13 5
C6 4 6 4
C7 -4 -14 -25
C8 -15 140 -200
C9 -787 1393 -2904
C10 -74 -38 0
H11 3 9 6
H12 3 -4 -5
H13 -8 -10 -4
H14 -1 1 -5
H15 -6 4 17
H16 -2 -14 2
H17 0 3 1
H18 -4 -23 5
H19 -58 105 -157
H20 -45 73 -184
H21 969 -1644 3438
H22 -9 4 -20
H23 3 5 14
H24 6 -3 5

Work:
C1 0
C2 0
C3 0
C4 0
C5 0
C6 0
C7 0
C8 0
C9 0
C10 0
H11 0
H12 0
H13 0
H14 0
H15 0
H16 0
H17 0
H18 0
H19 0
H20 0
H21 429
H22 0
H23 0
H24 0

Sum of the work: 429 meV. Energy above the relaxed shape: 526 meV

## C#CCC(=C)CO/C=C\OC(C)=O

Positions:
C1 -2.349 -2.317 -1.613
C2 -1.224 -1.799 -1.695
C3 0.025 -1.180 -1.726
C4 0.883 -1.158 -0.283
C5 0.544 -1.933 0.566
C6 1.938 -0.087 -0.556
O7 2.699 -0.129 0.907
C8 2.133 0.751 1.656
C9 0.882 1.379 1.747
O10 0.064 1.498 0.691
C11 -1.177 1.862 0.979
C12 -2.090 1.804 -0.292
O13 -1.580 2.081 2.206
H14 -3.268 -2.961 -1.589
H15 0.567 -1.167 -2.527
H16 -0.312 0.023 -1.892
H17 1.156 -1.948 1.432
H18 -0.516 -2.546 0.365
H19 2.861 -0.677 -1.095
H20 1.716 0.755 -0.836
H21 2.628 0.706 2.557
H22 0.771 1.983 2.499
H23 -3.026 2.213 0.008
H24 -1.638 2.076 -1.118
H25 -2.288 0.631 -0.387

Relaxed positions:
C1 -2.268 -2.364 -1.677
C2 -1.225 -1.759 -1.700
C3 0.027 -1.012 -1.711
C4 0.841 -1.122 -0.444
C5 0.545 -1.928 0.570
C6 2.045 -0.219 -0.450
O7 2.673 -0.084 0.814
C8 2.086 0.707 1.744
C9 0.940 1.391 1.748
O10 0.051 1.425 0.688
C11 -1.217 1.829 0.982
C12 -2.085 1.727 -0.233
O13 -1.560 2.195 2.070
H14 -3.182 -2.903 -1.664
H15 0.632 -1.340 -2.561
H16 -0.194 0.043 -1.891
H17 1.170 -1.954 1.450
H18 -0.331 -2.559 0.539
H19 2.814 -0.635 -1.102
H20 1.770 0.764 -0.837
H21 2.696 0.771 2.632
H22 0.653 1.955 2.619
H23 -3.043 2.193 -0.027
H24 -1.605 2.207 -1.082
H25 -2.235 0.675 -0.478

Forces:
C1 1185 -138 -121
C2 -3914 -2641 -93
C3 -2244 5718 5952
C4 761 7529 -12448
C5 -4893 -7091 6394
C6 6511 -14147 5859
O7 -688 52 -5182
C8 -3905 1645 1932
C9 5115 -3980 -3308
O10 -1080 219 -1214
C11 -3144 610 3852
C12 -1144 -4627 5968
O13 1766 -799 -5836
H14 1537 1292 -11
H15 3453 -1351 -4686
H16 705 -2411 815
H17 -211 -567 1220
H18 3237 1291 995
H19 -2507 1982 555
H20 -2392 8838 -2712
H21 1009 717 2244
H22 -966 3081 4068
H23 -545 676 -385
H24 1985 1843 -3961
H25 369 2261 102

Work:
C1 55
C2 -51
C3 523
C4 1122
C5 -7
C6 1593
O7 251
C8 141
C9 123
O10 1
C11 59
C12 351
O13 369
H14 104
H15 309
H16 18
H17 11
H18 378
H19 99
H20 -23
H21 142
H22 258
H23 5
H24 82
H25 55

Sum of the work: 5964 meV. Energy above the relaxed shape: 6178 meV